Interaction energies, computed (gas phase, molecules kept rigid in the shapes that they have in contact, zero with the same shapes far apart, from a machine-learned potential, ±0.4 kJ/mol)

**N#C[SiH2]CCN and Cl (hydrogen chloride), N···H**

distance (Å): energy (kJ/mol)
1.25: -16.0
1.45: -44.3
1.65: -50.1
1.85: -47.0
2.05: -40.6
2.35: -30.3
2.65: -21.8
3.15: -12.2
3.65: -6.9
4.65: -2.4
5.65: -0.9
7.65: -0.1

**C/C(S)=N/O and c1cnc[nH]1, H···N**

1.39: -14.2
1.59: -44.2
1.79: -50.6
1.99: -47.2
2.19: -40.5
2.49: -30.2
2.79: -21.8
3.29: -12.7
3.79: -7.7
4.79: -3.1
5.79: -1.4
7.79: -0.5

**N#CC/C=C/N and Nc1ccccc1 (aniline), C···N**

2.79: -23.5
2.99: -34.7
3.19: -37.3
3.39: -35.8
3.59: -32.4
3.89: -26.5
4.19: -21.2
4.69: -14.3
5.19: -9.8
6.19: -4.8
7.19: -2.7
9.19: -1.0

**CC(C)O (2-propanol) and Br (hydrogen bromide), O···Br**

2.88: -11.8
3.08: -24.7
3.28: -27.5
3.48: -25.9
3.68: -22.5
3.98: -17.2
4.28: -12.6
4.78: -7.5
5.28: -4.5
6.28: -1.9
7.28: -0.9
9.28: -0.3

**F (hydrogen fluoride) and c1ccc2ccccc2c1 (naphthalene), H···C**

1.92: -8.9
2.12: -16.6
2.32: -18.4
2.52: -17.4
2.72: -15.4
3.02: -12.1
3.32: -9.3
3.82: -6.2
4.32: -4.3
5.32: -2.3
6.32: -1.3
8.32: -0.6

**O/N=C/[SiH3] and Fc1ccccc1 (fluorobenzene), H···F**

1.58: -4.7
1.78: -18.2
1.98: -21.1
2.18: -19.7
2.38: -16.9
2.68: -12.6
2.98: -9.1
3.48: -5.4
3.98: -3.3
4.98: -1.3
5.98: -0.7
7.98: -0.2